Calculated proton affinities (gas phase, 298.15 K, from a machine-learned potential, ±0.5 kcal/mol)

CC(=O)NCC#CCNC(C)=O

| ion formed | atom | proton affinity (kcal/mol) |
| --- | --- | --- |
| CC(=O)NCC#CCNC(C)=[OH+] | O | 227.8 |

CC(=O)NCC#CCS

| ion formed | atom | proton affinity (kcal/mol) |
| --- | --- | --- |
| CC(=[OH+])NCC#CCS | O | 213.3 |

CC(=O)NCC#CCS(C)(=O)=O

| ion formed | atom | proton affinity (kcal/mol) |
| --- | --- | --- |
| CC(=[OH+])NCC#CCS(C)(=O)=O | O | 219.0 |